Geometry, calculated (gas phase, Å, at the energy minimum)

23
C10H11NO
H -2.114 1.521 -1.177
H 0.868 -2.163 0.191
H -2.243 -0.350 -3.539
C 0.207 -1.359 -0.107
H -0.534 -0.419 -3.954
C 2.110 1.689 1.519
H -1.291 1.128 -3.568
H 2.390 1.144 0.618
H -0.035 -1.763 2.606
C -1.172 0.515 0.463
N 1.628 1.122 2.546
C -0.923 -0.126 -1.861
C 1.463 -0.276 2.528
C -1.263 0.070 -3.311
H 2.254 2.763 1.533
C -0.083 -1.161 -1.451
C -1.461 0.709 -0.883
C 0.029 -0.716 2.319
H -0.627 -0.123 2.954
H -1.597 1.179 1.205
O 2.384 -1.038 2.693
H 0.350 -1.820 -2.193
C -0.338 -0.524 0.868
SMILES: C=NC(=O)Cc1ccc(C)cc1

22
C9H10N2O
H -0.199 -0.224 -2.976
C -1.635 1.598 1.549
H 0.563 2.465 0.565
N 2.073 -1.522 -2.524
C -0.765 -0.383 0.373
H -2.778 -0.122 1.104
H 1.711 -1.613 -3.458
O -2.437 2.383 1.104
H 0.557 -1.323 1.774
C 1.115 -1.179 -1.568
C -0.955 -0.080 -0.975
C 0.514 2.421 1.653
H -1.553 -0.377 2.367
H 2.641 -2.314 -2.274
H 2.199 -2.023 0.081
H 1.381 2.748 2.217
C 0.384 -1.082 0.733
C -1.755 0.095 1.406
H -1.836 0.472 -1.277
N -0.506 2.008 2.282
C -0.032 -0.470 -1.934
C 1.313 -1.479 -0.221
SMILES: C=NC(=O)Cc1ccc(N)cc1

20
C9H9NO
H -0.693 3.539 0.902
O -1.016 -2.904 -0.942
H -0.197 -2.301 1.370
C 0.841 2.041 0.805
C 0.507 -0.871 -2.520
C 0.087 -0.256 0.747
C 0.373 -1.734 0.636
N 0.837 -1.833 -1.763
H -2.540 1.889 0.895
C -0.476 2.481 0.856
H -0.426 -0.320 -2.406
H 1.436 -1.922 0.777
H 2.146 0.338 0.704
C -0.043 -2.221 -0.736
H -2.041 -0.527 0.789
C -1.233 0.194 0.797
H 1.653 2.755 0.810
C 1.120 0.679 0.747
H 1.178 -0.581 -3.321
C -1.513 1.554 0.853
SMILES: C=NC(=O)Cc1ccccc1